Isomers (computed, isolated molecules, 298.15 K):

C5H10O2Si (±0.18 kcal/mol)

isomer: relative enthalpy (kcal/mol)
C=C[C@@H]([SiH3])O/C=C/O: 4.5
C=C[C@@H]([SiH3])O/C=C\O: 0.0

C6H8F3NO3 (±0.2 kcal/mol)

C/N=C(\CCC(=O)O)OC(F)(F)F: 0.6
C/N=C(/CCC(=O)O)OC(F)(F)F: 0.0

C9H9NO4 (±0.6 kcal/mol)

O=[N+]([O-])CO/C=C\Oc1ccccc1: 124.7
O=C(O)/C(COc1ccccc1)=N/O: 65.2
Nc1ccc(C(C(=O)O)C(=O)O)cc1: 0.0

C7H12F3N (±0.5 kcal/mol)

CC/C=C/N(C)CC(F)(F)F: 10.7
CC(C)(C)[C@@H]1N[C@H]1C(F)(F)F: 8.9
C=C(C)[C@@H](CN)CC(F)(F)F: 1.4
CC(C)C/C=N/CC(F)(F)F: 0.0

C8H9FN4O (±0.2 kcal/mol)

O=C(N[C@H]1C[C@H](F)C1)c1cncnn1: 1.2
O=C(N[C@H]1C[C@@H](F)C1)c1cncnn1: 0.0

C10H11Br (±0.2 kcal/mol)

Cc1cccc(/C=C\CBr)c1: 1.1
Cc1cccc(/C=C/CBr)c1: 0.0

C10H7F5O (±0.3 kcal/mol)

FC(F)[C@@H]1O[C@@H]1c1ccc(C(F)(F)F)cc1: 0.5
FC(F)[C@@H]1O[C@H]1c1ccc(C(F)(F)F)cc1: 0.0

C11H18O (±0.2 kcal/mol)

CC(=O)[C@@H]1CCC[C@H]2CCC[C@@H]21: 2.3
CC(=O)[C@@H]1CCC[C@H]2CCC[C@H]21: 1.0
CC(=O)[C@@H]1CCC[C@@H]2CCC[C@@H]21: 0.8
CC(=O)[C@@H]1CCC[C@@H]2CCC[C@H]21: 0.0